Reaction thermochemistry, computed (gas phase, 298.15 K, from a machine-learned potential, ±3 kJ/mol):

{"reaction": "C#CC1C=CCCC1 + BrBr ⇌ C#CC1CCCC(Br)C1Br", "delta_h_kj_per_mol": -127.9}
{"reaction": "C#CC1C=CCCC1 + ClCl ⇌ C#CC1C=CC(Cl)CC1 + Cl", "delta_h_kj_per_mol": -129.5}
{"reaction": "C#CC1C=CCCC1 + [H][H] ⇌ C=CC1C=CCCC1", "delta_h_kj_per_mol": -170.6}
{"reaction": "C#CC1C=CCCC1 + ClCl ⇌ C#CC1C=CCC(Cl)C1 + Cl", "delta_h_kj_per_mol": -131.8}
{"reaction": "C#CC1C=CCCC1 + O ⇌ C#CC1CCCC(O)C1", "delta_h_kj_per_mol": -48.3}
{"reaction": "C#CC1C=CCCC1 + Cl ⇌ C#CC1CCCC(Cl)C1", "delta_h_kj_per_mol": -72.4}
{"reaction": "C#CC1C=CCCC1 + O ⇌ C#CC1CCCCC1O", "delta_h_kj_per_mol": -54.9}
{"reaction": "C#CC1C=CCCC1 + C ⇌ C#C + CC1C=CCCC1", "delta_h_kj_per_mol": 24.9}
{"reaction": "C#CC1CC=CCC1 + Br ⇌ C#CC1CCC(Br)CC1", "delta_h_kj_per_mol": -76.6}
{"reaction": "C#CC1CC=CCC1 + BrBr ⇌ C#CC1CCC(Br)C(Br)C1", "delta_h_kj_per_mol": -123.3}
{"reaction": "C#CC1CC=CCC1 + C ⇌ C#C + CC1CC=CCC1", "delta_h_kj_per_mol": 27.7}
{"reaction": "C#CC1CC=CCC1 + Cl ⇌ C#CC1CCCC(Cl)C1", "delta_h_kj_per_mol": -67.4}
{"reaction": "C#CC1CC=CCC1 + [H][H] ⇌ C#CC1CCCCC1", "delta_h_kj_per_mol": -118.6}
{"reaction": "C#CC1CC=CCC1 + ClCl ⇌ C#CC1CC=CC(Cl)C1 + Cl", "delta_h_kj_per_mol": -129.6}
{"reaction": "C#CC1CC=CCC1 + ClCl ⇌ C#CC1CCC=CC1Cl + Cl", "delta_h_kj_per_mol": -126.3}
{"reaction": "C#CC1CC=CCC1 + Br ⇌ C#CC1CCCC(Br)C1", "delta_h_kj_per_mol": -75.4}
{"reaction": "C1=CCC(C2CC2)CC1 + Br ⇌ BrC1CCCC(C2CC2)C1", "delta_h_kj_per_mol": -77.4}
{"reaction": "C1=CCC(C2CC2)CC1 + Cl ⇌ ClC1CCCC(C2CC2)C1", "delta_h_kj_per_mol": -69.3}
{"reaction": "C1=CCC(C2CC2)CC1 + ClCl ⇌ ClC1CC1C1CC=CCC1 + Cl", "delta_h_kj_per_mol": -119.4}
{"reaction": "C1=CCC(C2CC2)CC1 + O ⇌ OC1CCC(C2CC2)CC1", "delta_h_kj_per_mol": -44.3}
{"reaction": "C1=CCC(C2CC2)CC1 + [H][H] ⇌ CC(C)C1CC=CCC1", "delta_h_kj_per_mol": -149.7}
{"reaction": "C1=CCC(C2CC2)CC1 + ClCl ⇌ ClC1C=CCCC1C1CC1 + Cl", "delta_h_kj_per_mol": -129.9}
{"reaction": "C1=CCC(C2CC2)CC1 + Cl ⇌ ClC1CCC(C2CC2)CC1", "delta_h_kj_per_mol": -69.3}
{"reaction": "C1=CCC(C2CC2)CC1 + BrBr ⇌ BrC1CCC(C2CC2)CC1Br", "delta_h_kj_per_mol": -132.4}